## Conformers (computed, isolated molecules, atoms numbered as in the SMILES, hydrogens last, ±0.4 kJ/mol)

### C=C[C@H](OC/C=C/C1CCC1)C(N)=O

conformer	shape	relative energy (kJ/mol)
1	C1-C2-C3-O4 -4°; C2-C3-O4-C5 154°; C3-O4-C5-C6 -78°; O4-C5-C6-C7 -7°; C6-C7-C8-C9 -128°	0.00
2	C1-C2-C3-O4 2°; C2-C3-O4-C5 90°; C3-O4-C5-C6 80°; O4-C5-C6-C7 6°; C6-C7-C8-C9 -130°	0.15
3	C1-C2-C3-O4 -3°; C2-C3-O4-C5 158°; C3-O4-C5-C6 180°; O4-C5-C6-C7 -123°; C6-C7-C8-C9 -117°	1.32
4	C1-C2-C3-O4 -3°; C2-C3-O4-C5 158°; C3-O4-C5-C6 179°; O4-C5-C6-C7 -121°; C6-C7-C8-C9 10°	1.78
5	C1-C2-C3-O4 -119°; C2-C3-O4-C5 79°; C3-O4-C5-C6 79°; O4-C5-C6-C7 9°; C6-C7-C8-C9 11°	5.30

### C=C[C@H](OC/C=C\C1CCC1)C(N)=O

conformer	shape	relative energy (kJ/mol)
1	C1-C2-C3-O4 142°; C2-C3-O4-C5 162°; C3-O4-C5-C6 -69°; O4-C5-C6-C7 105°; C6-C7-C8-C9 -120°	0.00
2	C1-C2-C3-O4 -127°; C2-C3-O4-C5 71°; C3-O4-C5-C6 71°; O4-C5-C6-C7 -122°; C6-C7-C8-C9 -120°	0.57
3	C1-C2-C3-O4 7°; C2-C3-O4-C5 83°; C3-O4-C5-C6 64°; O4-C5-C6-C7 59°; C6-C7-C8-C9 -122°	5.18
4	C1-C2-C3-O4 -139°; C2-C3-O4-C5 163°; C3-O4-C5-C6 166°; O4-C5-C6-C7 -115°; C6-C7-C8-C9 128°	7.43
5	C1-C2-C3-O4 -125°; C2-C3-O4-C5 69°; C3-O4-C5-C6 179°; O4-C5-C6-C7 -148°; C6-C7-C8-C9 -160°	11.76

### C=C[C@H](OC/C=C/C1CCC1)P(C)C

conformer	shape	relative energy (kJ/mol)
1	C1-C2-C3-O4 12°; C2-C3-O4-C5 83°; C3-O4-C5-C6 73°; O4-C5-C6-C7 -119°; C6-C7-C8-C9 -127°	0.00
2	C1-C2-C3-O4 -126°; C2-C3-O4-C5 75°; C3-O4-C5-C6 71°; O4-C5-C6-C7 -121°; C6-C7-C8-C9 127°	4.18
3	C1-C2-C3-O4 12°; C2-C3-O4-C5 81°; C3-O4-C5-C6 -177°; O4-C5-C6-C7 123°; C6-C7-C8-C9 -103°	9.00
4	C1-C2-C3-O4 -131°; C2-C3-O4-C5 71°; C3-O4-C5-C6 -179°; O4-C5-C6-C7 -119°; C6-C7-C8-C9 131°	12.13

### C=C[C@H](OC/C=C/C1CCC1)S(C)(=O)=O

conformer	shape	relative energy (kJ/mol)
1	C1-C2-C3-O4 -2°; C2-C3-O4-C5 146°; C3-O4-C5-C6 177°; O4-C5-C6-C7 116°; C6-C7-C8-C9 127°	0.00
2	C1-C2-C3-O4 -1°; C2-C3-O4-C5 150°; C3-O4-C5-C6 -172°; O4-C5-C6-C7 -122°; C6-C7-C8-C9 -11°	0.06
3	C1-C2-C3-O4 -1°; C2-C3-O4-C5 114°; C3-O4-C5-C6 66°; O4-C5-C6-C7 -120°; C6-C7-C8-C9 130°	0.68
4	C1-C2-C3-O4 -4°; C2-C3-O4-C5 146°; C3-O4-C5-C6 -79°; O4-C5-C6-C7 -117°; C6-C7-C8-C9 127°	2.82
5	C1-C2-C3-O4 -154°; C2-C3-O4-C5 149°; C3-O4-C5-C6 -75°; O4-C5-C6-C7 -7°; C6-C7-C8-C9 130°	4.51

### C=C[C@H](OC/C=C/[C@H]1CO1)C(=O)O

conformer	shape	relative energy (kJ/mol)
1	C1-C2-C3-O4 2°; C2-C3-O4-C5 91°; C3-O4-C5-C6 80°; O4-C5-C6-C7 8°; C6-C7-C8-C9 155°; hydrogen bond O13-H···O4 1.90 Å	0.00
2	C1-C2-C3-O4 4°; C2-C3-O4-C5 87°; C3-O4-C5-C6 -172°; O4-C5-C6-C7 -118°; C6-C7-C8-C9 -68°; hydrogen bond O13-H···O4 1.89 Å	2.36
3	C1-C2-C3-O4 -118°; C2-C3-O4-C5 78°; C3-O4-C5-C6 -175°; O4-C5-C6-C7 7°; C6-C7-C8-C9 -69°; hydrogen bond O13-H···O4 1.88 Å	4.14
4	C1-C2-C3-O4 -121°; C2-C3-O4-C5 73°; C3-O4-C5-C6 -177°; O4-C5-C6-C7 -122°; C6-C7-C8-C9 -71°; hydrogen bond O13-H···O4 1.87 Å	4.36
5	C1-C2-C3-O4 -132°; C2-C3-O4-C5 174°; C3-O4-C5-C6 -65°; O4-C5-C6-C7 123°; C6-C7-C8-C9 -68°	5.58

### C=C[C@H](OC/C=C/[C@@H]1CO1)C(=O)O

conformer	shape	relative energy (kJ/mol)
1	C1-C2-C3-O4 -4°; C2-C3-O4-C5 151°; C3-O4-C5-C6 -78°; O4-C5-C6-C7 -7°; C6-C7-C8-C9 -152°; hydrogen bond O13-H···O4 1.98 Å	0.00
2	C1-C2-C3-O4 3°; C2-C3-O4-C5 87°; C3-O4-C5-C6 -173°; O4-C5-C6-C7 -119°; C6-C7-C8-C9 -152°; hydrogen bond O13-H···O4 1.89 Å	0.75
3	C1-C2-C3-O4 -5°; C2-C3-O4-C5 156°; C3-O4-C5-C6 -72°; O4-C5-C6-C7 121°; C6-C7-C8-C9 71°; hydrogen bond O13-H···O4 2.00 Å	1.03
4	C1-C2-C3-O4 -120°; C2-C3-O4-C5 72°; C3-O4-C5-C6 67°; O4-C5-C6-C7 -124°; C6-C7-C8-C9 68°; hydrogen bond O13-H···O4 1.88 Å	1.61
5	C1-C2-C3-O4 0°; C2-C3-O4-C5 166°; C3-O4-C5-C6 -67°; O4-C5-C6-C7 124°; C6-C7-C8-C9 71°	2.83